Reaction thermochemistry (computed, isolated molecules, 298.15 K, ±0.6 kcal/mol)

| reaction | type | reaction enthalpy (kcal/mol) | ΔG (kcal/mol) |
| --- | --- | --- | --- |
| C=CCC(=C)COC=CS + hydrogen bromide (Br) ⇌ C=CCC(=C)COCC(S)Br | addition of hydrogen bromide to the C=C bond | -9.8 | 0.8 |
| C=CCC(=C)COC=CS + hydrogen chloride (Cl) ⇌ C=C(COC=CS)CC(C)Cl | addition of hydrogen chloride to the C=C bond | -17.1 | -6.4 |
| C=CCC(=C)COC=CS + methane (C) ⇌ ethylene (C=C) + C=C(CC)COC=CS | exchange of groups with methane | 5.5 | 4.5 |
| C=CCC(=C)COC=CS + hydrogen ([H][H]) ⇌ C=CCC(C)COC=CS | hydrogenation of the C=C bond | -29.1 | -20.6 |
| OCCC1=NCCO1 + hydrogen ([H][H]) ⇌ OCCC1NCCO1 | hydrogenation of the C=N bond | -9.1 | 0.3 |
| OCCC1=NCCO1 ⇌ C=CC1=NCCO1 + water (O) | loss of water | 10.7 | -0.4 |
| OCCC1=NCCO1 ⇌ O=CCC1=NCCO1 + hydrogen ([H][H]) | loss of hydrogen from the alcohol | 21.7 | 12.1 |
| OCCC1=NCCO1 + chlorine (ClCl) ⇌ OCC(Cl)C1=NCCO1 + hydrogen chloride (Cl) | chlorination of a saturated carbon | -26.5 | -25.9 |